## Conformers (calculated, gas phase, atoms numbered as in the SMILES, hydrogens last, from a machine-learned potential, ±0.004 eV)

### FC(F)(F)Oc1cc(-c2cccs2)no1

conformer: shape | ΔE (eV)
- 1: F1-C2-O5-C6 -60°; C2-O5-C6-C7 -1°; C7-C8-C9-C10 1° | 0.000
- 2: F1-C2-O5-C6 -60°; C2-O5-C6-C7 0°; C7-C8-C9-C10 -179° | 0.019
- 3: F1-C2-O5-C6 -61°; C2-O5-C6-C7 -180°; C7-C8-C9-C10 0° | 0.062
- 4: F1-C2-O5-C6 -180°; C2-O5-C6-C7 180°; C7-C8-C9-C10 180° | 0.081

### FC(F)(F)Oc1cc(-c2cccs2)on1

- 1: F1-C2-O5-C6 180°; C2-O5-C6-C7 -179°; C7-C8-C9-C10 179° | 0.000
- 2: F1-C2-O5-C6 -61°; C2-O5-C6-C7 0°; C7-C8-C9-C10 180° | 0.007
- 3: F1-C2-O5-C6 -61°; C2-O5-C6-C7 179°; C7-C8-C9-C10 0° | 0.015
- 4: F1-C2-O5-C6 -57°; C2-O5-C6-C7 -11°; C7-C8-C9-C10 0° | 0.022

### FC(F)(F)Oc1cc(C2CC2)no1

- 1: F1-C2-O5-C6 -180°; C2-O5-C6-C7 -1°; C7-C8-C9-C10 -34° | 0.000
- 2: F1-C2-O5-C6 -60°; C2-O5-C6-C7 -2°; C7-C8-C9-C10 -167° | 0.015
- 3: F1-C2-O5-C6 -169°; C2-O5-C6-C7 116°; C7-C8-C9-C10 158° | 0.057
- 4: F1-C2-O5-C6 -60°; C2-O5-C6-C7 178°; C7-C8-C9-C10 34° | 0.061

### FC(F)(F)Oc1cc(Oc2ccccc2)no1

- 1: F1-C2-O5-C6 -60°; C2-O5-C6-C7 -4°; C7-C8-O9-C10 178°; C8-O9-C10-C11 123° | 0.000
- 2: F1-C2-O5-C6 -60°; C2-O5-C6-C7 -8°; C7-C8-O9-C10 178°; C8-O9-C10-C11 107° | 0.001
- 3: F1-C2-O5-C6 -60°; C2-O5-C6-C7 6°; C7-C8-O9-C10 -36°; C8-O9-C10-C11 -45° | 0.028
- 4: F1-C2-O5-C6 -61°; C2-O5-C6-C7 -1°; C7-C8-O9-C10 0°; C8-O9-C10-C11 -91° | 0.043
- 5: F1-C2-O5-C6 -63°; C2-O5-C6-C7 -175°; C7-C8-O9-C10 178°; C8-O9-C10-C11 120° | 0.059